Bond strengths of NC1CCCCCO1, calculated (isolated molecules, 298.15 K, ±1.9 kJ/mol):

bond	radicals formed	bond dissociation enthalpy (kJ/mol)
N-H	[NH]C1CCCCCO1 + [H]	429
C-H	NC1CCC[CH]CO1 + [H]	419
C-H	NC1[CH]CCCCO1 + [H]	408
C-H	NC1C[CH]CCCO1 + [H]	407
C-H	NC1CC[CH]CCO1 + [H]	407
C-H	NC1CCCC[CH]O1 + [H]	395
C-H	N[C]1CCCCCO1 + [H]	390
C-N	[NH2] + [CH]1CCCCCO1	366